# Isomers, calculated (isolated molecules, 298.15 K)

## C10H17NOS (±0.01 eV)

{"isomer": "C=C[C@@H](S/C=C/NC(C)=O)C(C)C", "relative_enthalpy_ev": 0.122}
{"isomer": "C=C[C@@H](S/C=C\\NC(C)=O)C(C)C", "relative_enthalpy_ev": 0.000}

## C3H6FNOS (±0.007 eV)

{"isomer": "O/N=C(/S)CCF", "relative_enthalpy_ev": 0.131}
{"isomer": "O/N=C(\\S)CCF", "relative_enthalpy_ev": 0.000}

## C5H10O2S (±0.016 eV)

{"isomer": "CO[C@@H]1C[C@H]1[S@@](C)=O", "relative_enthalpy_ev": 1.653}
{"isomer": "COC[C@@H]1O[C@H]1SC", "relative_enthalpy_ev": 1.372}
{"isomer": "C[S@@](=O)[C@H]1C[C@H]1CO", "relative_enthalpy_ev": 1.122}
{"isomer": "C[S@@](=O)[C@@H]1CCCO1", "relative_enthalpy_ev": 0.535}
{"isomer": "methylsulfonylcyclobutane (CS(=O)(=O)C1CCC1)", "relative_enthalpy_ev": 0.430}
{"isomer": "CSC1(C)OCCO1", "relative_enthalpy_ev": 0.000}

## C11H11FO3 (±0.011 eV)

{"isomer": "O=C1OC[C@@H](c2ccc(F)cc2)[C@H]1CO", "relative_enthalpy_ev": 0.046}
{"isomer": "O=C1OC[C@@H](c2ccc(F)cc2)[C@@H]1CO", "relative_enthalpy_ev": 0.000}

## C3H7NO3Si (±0.016 eV)

{"isomer": "O=[N+]([O-])CO/C=C/[SiH3]", "relative_enthalpy_ev": 3.745}
{"isomer": "O=[N+]([O-])[SiH2]C[C@@H]1CO1", "relative_enthalpy_ev": 3.273}
{"isomer": "O=C(O)N([SiH3])[C@@H]1CO1", "relative_enthalpy_ev": 0.000}

## C6H13FN2O (±0.02 eV)

{"isomer": "CO/C(CF)=N/CN(C)C", "relative_enthalpy_ev": 1.140}
{"isomer": "N[C@@]1(F)CCC[C@@H](NO)C1", "relative_enthalpy_ev": 0.610}
{"isomer": "CN(C)CN(C)C(=O)CF", "relative_enthalpy_ev": 0.379}
{"isomer": "CN(C)CN(C=O)CCF", "relative_enthalpy_ev": 0.226}
{"isomer": "CN(C)CC(=O)N(C)CF", "relative_enthalpy_ev": 0.143}
{"isomer": "N[C@@H]1CNC[C@@]1(F)CCO", "relative_enthalpy_ev": 0.000}